## Calculated reaction enthalpies from bond strengths (isolated molecules, 298.15 K, bond dissociation enthalpies in kJ/mol, ±2 kJ/mol)

CCc1ccc2c(OC(C)=O)c[nH]c2c1 + N → CN + CC(=O)Oc1c[nH]c2cc(C)ccc12; broken C-C in CCc1ccc2c(OC(C)=O)c[nH]c2c1 321, N-H in N 449; formed C-N in CN 352, C-H in CC(=O)Oc1c[nH]c2cc(C)ccc12 371; ΔH 770 - 723 = 47 kJ/mol

Fc1nc(Cl)co1 + Cl → Clc1coc(Cl)n1 + F; broken C-F in Fc1nc(Cl)co1 550, Cl-H in Cl 431; formed C-Cl in Clc1coc(Cl)n1 417, F-H in F 570; ΔH 981 - 987 = -6 kJ/mol

CC=CC(=O)CN(C)C + OO → O + CC(O)=CC(=O)CN(C)C; broken H-C in CC=CC(=O)CN(C)C 450, O-O in OO 210; formed H-O in O 496, C-O in CC(O)=CC(=O)CN(C)C 504; ΔH 660 - 1000 = -340 kJ/mol

C#Cc1cscc1C=C + ClCl → C#Cc1cscc1Cl + C=CCl; broken C-C in C#Cc1cscc1C=C 501, Cl-Cl in ClCl 242; formed C-Cl in C#Cc1cscc1Cl 411, C-Cl in C=CCl 396; ΔH 743 - 807 = -64 kJ/mol

COC(=O)c1ccc(C(N)=O)o1 + C → CNC(=O)c1ccc(C(=O)OC)o1 + [H][H]; broken N-H in COC(=O)c1ccc(C(N)=O)o1 479, C-H in C 438; formed N-C in CNC(=O)c1ccc(C(=O)OC)o1 407, H-H in [H][H] 435; ΔH 917 - 842 = 75 kJ/mol

NCC(N)=S + Br → NC(=S)CBr + N; broken C-N in NCC(N)=S 331, Br-H in Br 365; formed C-Br in NC(=S)CBr 254, N-H in N 449; ΔH 696 - 703 = -7 kJ/mol